# Electron affinities of radicals (calculated, isolated molecules, 298.15 K, ±2 kJ/mol)

{"radical": "CC(=O)NCC(=O)[CH]N(C)C", "anion": "CC(=O)NCC(=O)[CH-]N(C)C", "electron_affinity_kj_per_mol": 157.8}
{"radical": "[CH2]C(=O)NCC(=O)CN(C)C", "anion": "[CH2-]C(=O)NCC(=O)CN(C)C", "electron_affinity_kj_per_mol": 173.0}
{"radical": "CC(=O)N[CH]C(=O)CN(C)C", "anion": "CC(=O)N[CH-]C(=O)CN(C)C", "electron_affinity_kj_per_mol": 184.1}
{"radical": "C#CC(F)CS([CH2])=O", "anion": "C#CC(F)CS([CH2-])=O", "electron_affinity_kj_per_mol": 201.0}
{"radical": "C#CC(F)[CH]S(C)=O", "anion": "C#CC(F)[CH-]S(C)=O", "electron_affinity_kj_per_mol": 229.3}
{"radical": "COC(C)C1=C[N]C=N1", "anion": "COC(C)c1c[n-]cn1", "electron_affinity_kj_per_mol": 261.0}
{"radical": "C=CC1=Cc2cccc(CO)c2[N]1", "anion": "C=Cc1cc2cccc(CO)c2[n-]1", "electron_affinity_kj_per_mol": 287.3}
{"radical": "CC(=O)[N]CC(=O)CN(C)C", "anion": "CC(=O)[N-]CC(=O)CN(C)C", "electron_affinity_kj_per_mol": 287.8}
{"radical": "[C]#CC(F)CS(C)=O", "anion": "[C-]#CC(F)CS(C)=O", "electron_affinity_kj_per_mol": 367.7}